Conformers (calculated, isolated molecules, atoms numbered as in the SMILES, hydrogens last, from a machine-learned potential, ±0.4 kJ/mol):

CO[C@@H]1[C@@H](S(=O)(=O)c2nccnn2)CS[C@]1(C#N)C(C)=O

conformer: shape, ΔE (kJ/mol)
- 1: C1-O2-C3-C4 -137°; C3-C4-S5-O6 39°; C4-S5-C8-N9 -57°; S15-C16-C19-C20 140°, 0.0
- 2: C1-O2-C3-C4 -134°; C3-C4-S5-O6 39°; C4-S5-C8-N9 -57°; S15-C16-C19-C20 88°, 1.1
- 3: C1-O2-C3-C4 -140°; C3-C4-S5-O6 170°; C4-S5-C8-N9 128°; S15-C16-C19-C20 142°, 2.0
- 4: C1-O2-C3-C4 -82°; C3-C4-S5-O6 -180°; C4-S5-C8-N9 -78°; S15-C16-C19-C20 141°, 4.7

CO[C@@H]1[C@H](S(=O)(=O)c2nccnn2)CS[C@]1(C#N)C(C)=O

- 1: C1-O2-C3-C4 -127°; C3-C4-S5-O6 -91°; C4-S5-C8-N9 -169°; S15-C16-C19-C20 -13°, 0.0
- 2: C1-O2-C3-C4 -132°; C3-C4-S5-O6 179°; C4-S5-C8-N9 -69°; S15-C16-C19-C20 -15°, 4.7
- 3: C1-O2-C3-C4 -129°; C3-C4-S5-O6 -180°; C4-S5-C8-N9 -68°; S15-C16-C19-C20 23°, 7.0

CO[C@@H]1[C@@H]2CCC[C@@H](NC(C)=O)[C@@H]2C[C@@H]1S

- 1: C1-O2-C3-C4 -124°; C7-C8-N9-C10 -82°; C8-N9-C10-C11 175°; C14-C15-S16-H37 -64°; C3 on C4 axial; N9 on C8 equatorial; C14 on C13 equatorial, 0.0
- 2: C1-O2-C3-C4 -71°; C7-C8-N9-C10 -159°; C8-N9-C10-C11 177°; C14-C15-S16-H37 -167°; C3 on C4 equatorial; N9 on C8 axial; C14 on C13 axial, 3.4
- 3: C1-O2-C3-C4 -162°; C7-C8-N9-C10 -160°; C8-N9-C10-C11 180°; C14-C15-S16-H37 -116°; C3 on C4 equatorial; N9 on C8 axial; C14 on C13 axial, 3.8
- 4: C1-O2-C3-C4 -120°; C7-C8-N9-C10 62°; C8-N9-C10-C11 -178°; C14-C15-S16-H37 -66°; C3 on C4 axial; N9 on C8 equatorial; C14 on C13 equatorial, 3.8
- 5: C1-O2-C3-C4 -160°; C7-C8-N9-C10 -83°; C8-N9-C10-C11 -179°; C14-C15-S16-H37 -100°; C3 on C4 equatorial; N9 on C8 axial; C14 on C13 axial, 6.3

CO[C@@H]1[C@@H]2CCC[C@@H](NC(C)=O)[C@H]2C[C@H]1S

- 1: C1-O2-C3-C4 -170°; C7-C8-N9-C10 -146°; C8-N9-C10-C11 179°; C14-C15-S16-H37 -51°; C3 on C4 equatorial; N9 on C8 axial; C14 on C13 equatorial, 0.0
- 2: C1-O2-C3-C4 -167°; C7-C8-N9-C10 -87°; C8-N9-C10-C11 -180°; C14-C15-S16-H37 -52°; C3 on C4 equatorial; N9 on C8 axial; C14 on C13 equatorial, 3.0
- 3: C1-O2-C3-C4 -101°; C7-C8-N9-C10 -141°; C8-N9-C10-C11 -178°; C14-C15-S16-H37 -177°; C3 on C4 equatorial; N9 on C8 axial; C14 on C13 equatorial, 4.2
- 4: C1-O2-C3-C4 -169°; C7-C8-N9-C10 -143°; C8-N9-C10-C11 8°; C14-C15-S16-H37 56°; C3 on C4 equatorial; N9 on C8 axial; C14 on C13 equatorial, 10.9
- 5: C1-O2-C3-C4 -100°; C7-C8-N9-C10 -138°; C8-N9-C10-C11 4°; C14-C15-S16-H37 -174°; C3 on C4 equatorial; N9 on C8 axial; C14 on C13 equatorial, 15.8

CO[C@@H]1[C@H](S)CC[C@]2(C(N)=O)O[C@@H](/C=N/O)CC[C@@H]12

- 1: C1-O2-C3-C4 -69°; C3-C4-S5-H25 35°; C7-C8-C9-N10 -93°; C8-C9-N10-H30 -180°; O12-C13-C14-N15 25°; hydrogen bond N10-H···N15 2.28 Å, 0.0
- 2: C1-O2-C3-C4 -70°; C3-C4-S5-H25 34°; C7-C8-C9-N10 -91°; C8-C9-N10-H30 174°; O12-C13-C14-N15 -119°, 2.7
- 3: C1-O2-C3-C4 -67°; C3-C4-S5-H25 -169°; C7-C8-C9-N10 -93°; C8-C9-N10-H30 -14°; O12-C13-C14-N15 24°; hydrogen bond N10-H···N15 2.28 Å, 3.5
- 4: C1-O2-C3-C4 -67°; C3-C4-S5-H25 -169°; C7-C8-C9-N10 -91°; C8-C9-N10-H30 174°; O12-C13-C14-N15 -119°, 6.4
- 5: C1-O2-C3-C4 -66°; C3-C4-S5-H25 -170°; C7-C8-C9-N10 -93°; C8-C9-N10-H30 -11°; O12-C13-C14-N15 131°, 7.5

CO[C@@H]1[C@H](S)CC[C@]2(C(N)=O)O[C@@H](/C=N\O)CC[C@@H]12

- 1: C1-O2-C3-C4 -70°; C3-C4-S5-H25 35°; C7-C8-C9-N10 -91°; C8-C9-N10-H30 -7°; O12-C13-C14-N15 -160°, 0.0
- 2: C1-O2-C3-C4 -69°; C3-C4-S5-H25 36°; C7-C8-C9-N10 -107°; C8-C9-N10-H30 -180°; O12-C13-C14-N15 58°; hydrogen bond N10-H···O16 2.03 Å, 8.7